Conformers of CN(C)c1cccnc1C#N, computed (gas phase, atoms numbered as in the SMILES, hydrogens last, ±0.004 eV)

{"conformer": "1", "shape": "C1-N2-C4-C5 -12°", "relative_energy_ev": 0.000}
{"conformer": "2", "shape": "C1-N2-C4-C5 115°", "relative_energy_ev": 0.140}